# Geometry (calculated, gas phase, Å, at the energy minimum)

22
C8H13N
C 0.19 -1.19 0.16
H 2.12 0.66 0.61
H 2.94 2.07 -1.30
C -1.42 -0.22 1.64
H -1.37 -3.29 0.35
H -0.79 -0.38 2.52
C 1.51 0.89 -0.25
C -1.51 -2.54 1.13
H -0.88 -2.82 1.99
H -0.11 0.29 -1.44
C 1.07 2.44 -2.16
H -1.21 0.77 1.24
C 0.38 2.67 -3.12
H -2.46 -0.26 1.95
N -1.19 -1.22 0.61
H 0.90 -1.32 1.00
H 0.33 -2.05 -0.51
H -2.55 -2.57 1.45
C 1.89 2.14 -0.99
H 1.85 2.99 -0.30
C 0.51 0.07 -0.59
H -0.21 2.88 -3.97

Structure: C#CC/C=C/CN(C)C

22
C8H13N
C 0.03 -1.59 0.05
H 1.09 0.50 -1.08
H 0.21 -2.39 -0.65
H 0.67 -0.89 3.14
H 0.35 1.48 -2.35
H -0.04 0.25 2.02
C 2.04 0.36 2.20
H 1.65 -2.20 1.20
N -0.89 0.00 -1.55
H -0.09 1.76 -0.66
H -1.35 0.01 0.51
H -2.89 -0.09 -2.15
C 0.85 -1.48 1.10
H -2.01 -1.32 -0.44
C 3.07 0.99 2.20
C -1.12 -0.70 -0.30
H -2.47 1.40 -1.27
C -2.11 0.65 -2.00
C 0.80 -0.42 2.17
H -1.93 1.16 -2.94
H 3.97 1.55 2.20
C 0.17 0.99 -1.40

Structure: C#CC/C=C\CN(C)C

23
C8H13OP
H -1.20 1.30 -2.50
H 0.68 -0.85 0.95
P -1.51 -0.79 -1.39
O -2.12 -1.54 -2.50
C 1.98 0.77 2.36
C 1.74 0.59 -0.11
C 0.92 -0.45 -0.03
C 0.27 -1.11 -1.21
C -2.22 -1.15 0.22
H 1.35 -0.06 4.38
H 3.47 1.22 0.97
H 2.14 2.35 1.02
H 2.00 1.00 -1.09
C -1.65 1.00 -1.56
H -3.29 -0.95 0.18
H 0.37 -2.19 -1.17
H -2.08 -2.21 0.44
C 2.38 1.29 1.06
H -2.70 1.27 -1.58
H -1.15 1.52 -0.74
C 1.64 0.33 3.43
H -1.76 -0.56 1.01
H 0.73 -0.78 -2.15

Structure: C#CC/C=C/CP(C)(C)=O

16
C6H7NO2
H 1.12 1.46 0.77
H 2.23 1.13 -1.46
C 1.85 0.26 -0.91
O -2.53 -1.23 1.57
H 2.71 -0.13 -0.35
O -1.38 -0.31 3.17
C 1.01 -1.58 -2.64
H -0.79 -0.50 -0.59
H -1.03 1.55 1.72
C 0.80 0.71 0.06
N -1.82 -0.35 2.03
C -0.45 0.26 0.10
H -2.37 1.07 0.63
C 1.40 -0.75 -1.87
H 0.67 -2.32 -3.33
C -1.44 0.76 1.10

Structure: C#CC/C=C/C[N+](=O)[O-]

32
C14H18
H -0.51 1.61 1.42
H 2.00 -0.96 1.90
C 1.07 -1.52 1.92
C -2.22 0.45 -1.50
H 1.57 -2.59 0.07
H -1.31 -2.58 1.14
H -3.28 0.42 -1.77
H -0.01 2.49 -2.73
C 0.41 2.35 -1.75
H 2.10 -3.45 2.35
H 1.92 1.86 1.76
C -1.90 1.83 -0.91
C -0.43 2.03 -0.68
C 1.50 1.99 0.78
C 0.13 1.86 0.58
H -2.52 -0.69 0.37
C -0.61 -2.63 0.30
H -0.34 -1.52 -1.59
H -1.65 0.30 -2.41
C -1.92 -0.66 -0.53
C 2.33 2.31 -0.29
H 0.33 -3.44 2.76
H 0.22 -0.97 2.32
H -2.27 2.60 -1.59
H -0.73 -3.62 -0.16
C -0.95 -1.56 -0.70
C 0.80 -2.49 0.82
H 2.42 2.73 -2.40
H 3.40 2.42 -0.14
C 1.78 2.48 -1.56
H -2.44 1.96 0.03
C 1.13 -3.00 2.19

Structure: C(=C\CC1CC1)/CCc1ccccc1

17
C7H9N
H -1.58 2.59 0.36
C -0.56 0.71 0.44
C -1.71 1.60 0.80
C 1.81 -0.93 0.03
H 0.59 -1.36 -1.66
C -3.01 1.08 0.37
N -4.02 0.65 0.02
H 0.26 -2.36 -0.26
H -1.76 1.75 1.89
H 2.82 -0.44 -1.74
H 1.88 -0.99 1.12
H -1.64 -0.81 -0.49
C 2.86 -0.51 -0.67
H 3.79 -0.24 -0.18
C -0.66 -0.46 -0.19
C 0.50 -1.34 -0.57
H 0.42 1.08 0.73

Structure: C=CC/C=C/CC#N